Calculated electron affinities of radicals (isolated molecules, 298.15 K, from a machine-learned potential, ±0.02 eV):

| radical | anion | electron affinity (eV) |
| --- | --- | --- |
| C=C[C](OC=N)C(=O)O | C=C[C-](OC=N)C(=O)O | 2.137 |
| C=CC(OC=N)C([O])=O | C=CC(OC=N)C(=O)[O-] | 3.893 |